# Conformers, calculated (isolated molecules, atoms numbered as in the SMILES, hydrogens last, ±0.1 kcal/mol)

## COCC[C@@H](F)S

conformer: shape, relative energy (kcal/mol)
1: C1-O2-C3-C4 -177°; O2-C3-C4-C5 63°; C3-C4-C5-F6 59°; C4-C5-S7-H16 169°, 0.00
2: C1-O2-C3-C4 -178°; O2-C3-C4-C5 61°; C3-C4-C5-F6 59°; C4-C5-S7-H16 -46°, 0.00
3: C1-O2-C3-C4 178°; O2-C3-C4-C5 -58°; C3-C4-C5-F6 171°; C4-C5-S7-H16 165°, 0.34
4: C1-O2-C3-C4 -180°; O2-C3-C4-C5 -73°; C3-C4-C5-F6 -52°; C4-C5-S7-H16 -39°, 0.94
5: C1-O2-C3-C4 178°; O2-C3-C4-C5 176°; C3-C4-C5-F6 58°; C4-C5-S7-H16 -44°, 1.34

## ON[C@@](C[C@@H]1CCNC1)(c1ccccc1Br)C(F)F

1: H20-O1-N2-C3 -128°; O1-N2-C3-C4 -173°; N2-C3-C4-C5 -63°; C3-C4-C5-C6 -178°; N2-C3-C10-C11 130°, 0.00
2: H20-O1-N2-C3 109°; O1-N2-C3-C4 46°; N2-C3-C4-C5 81°; C3-C4-C5-C6 -64°; N2-C3-C10-C11 8°, 0.77
3: H20-O1-N2-C3 106°; O1-N2-C3-C4 39°; N2-C3-C4-C5 74°; C3-C4-C5-C6 -72°; N2-C3-C10-C11 20°, 0.92
4: H20-O1-N2-C3 -109°; O1-N2-C3-C4 -179°; N2-C3-C4-C5 -67°; C3-C4-C5-C6 -83°; N2-C3-C10-C11 -4°, 1.92
5: H20-O1-N2-C3 -121°; O1-N2-C3-C4 -58°; N2-C3-C4-C5 -57°; C3-C4-C5-C6 -96°; N2-C3-C10-C11 -133°, 1.95